## Isomers, calculated (isolated molecules, 298.15 K, machine-learned potential, ±0.2 kcal/mol)

### C11H11F3OSi

isomer                               ΔH relative to the lowest isomer listed (kcal/mol)
O=C(/C=C\c1ccc(C(F)(F)F)cc1)C[SiH3]  4.7
O=C(/C=C/c1ccc(C(F)(F)F)cc1)C[SiH3]  0.0

### C7H13BO3

isomer                ΔH relative to the lowest isomer listed (kcal/mol)
OCC/C(=C/B(O)O)C1CC1  4.5
OCC/C(=C\B(O)O)C1CC1  0.0

### C7H12O3S

isomer                   ΔH relative to the lowest isomer listed (kcal/mol)
CC(=O)C/C=C\CS(C)(=O)=O  0.3
CC(=O)C/C=C/CS(C)(=O)=O  0.0